## Calculated geometry and vibrations (gas phase, Å, at the energy minimum)

### NC[C@H]1CC(=O)N(C(F)(F)F)C1, C6H9F3N2O

21
NC[C@H]1CC(=O)N(C(F)(F)F)C1 C6H9F3N2O
H 0.796 -1.683 0.070
H 1.318 1.991 0.915
C -0.975 0.348 0.141
H -0.299 -3.156 1.464
F -0.376 0.420 -3.391
C 0.209 0.112 1.084
N -0.468 -2.176 1.641
H -1.615 -0.527 0.081
H -0.523 -2.067 2.645
C 0.610 -1.359 1.096
F -1.353 2.110 -2.498
H 2.317 0.573 0.614
C -1.039 0.820 -2.319
H 1.556 -1.456 1.640
C 1.316 0.984 0.496
F -2.189 0.146 -2.259
O 1.666 1.578 -1.848
H -0.054 0.415 2.097
C 0.979 1.113 -0.976
H -1.570 1.212 0.443
N -0.306 0.601 -1.137

Frequencies (harmonic, cm-1): 31, 61, 83, 123, 160, 188, 236, 261, 333, 347, 391, 425, 478, 532, 559, 610, 629, 700, 732, 791, 820, 870, 920, 947, 986, 1015, 1056, 1098, 1111, 1144, 1165, 1215, 1216, 1236, 1258, 1286, 1311, 1315, 1344, 1358, 1378, 1414, 1433, 1470, 1514, 1544, 1664, 1818, 2996, 3042, 3061, 3068, 3084, 3124, 3150, 3512, 3600
Zero-point energy: 4.415 eV
Entropy at 298.15 K (vibrations below 60 cm^-1 counted as 60): 441.5 J/(mol K)
Rotational constants (GHz): 1.477, 0.678, 0.549

### NC[C@H]1CC(=O)N(C=O)C1, C6H10N2O2

20
NC[C@H]1CC(=O)N(C=O)C1 C6H10N2O2
C -0.693 0.603 -2.749
H 0.247 1.478 1.525
C -0.340 -0.483 0.731
H 1.265 -1.208 2.853
C -0.437 1.571 -0.519
H 1.705 -0.315 0.108
C -0.513 1.029 0.891
H -1.937 -1.007 -0.683
H 2.649 -0.675 2.192
O -0.251 2.707 -0.875
H -0.915 -1.035 1.475
H -0.344 -1.573 -1.185
N 1.645 -0.571 2.165
H -0.506 1.626 -3.092
O -0.915 -0.336 -3.476
C -0.874 -0.767 -0.680
H -1.492 1.294 1.291
H 1.221 -1.942 0.568
C 1.127 -0.884 0.839
N -0.643 0.489 -1.379

Frequencies (harmonic, cm-1): 58, 85, 130, 169, 207, 233, 258, 305, 344, 388, 483, 563, 608, 658, 732, 816, 841, 889, 904, 941, 1016, 1047, 1054, 1058, 1096, 1110, 1160, 1209, 1250, 1270, 1289, 1320, 1348, 1352, 1371, 1392, 1426, 1433, 1472, 1516, 1531, 1663, 1756, 1810, 2992, 3052, 3057, 3064, 3067, 3082, 3112, 3143, 3511, 3599
Zero-point energy: 4.540 eV
Entropy at 298.15 K (vibrations below 60 cm^-1 counted as 60): 406.7 J/(mol K)
Rotational constants (GHz): 2.204, 0.934, 0.747

### NC[C@H]1CC(=O)N(CO)C1, C6H12N2O2

22
NC[C@H]1CC(=O)N(CO)C1 C6H12N2O2
H -1.470 -1.950 -2.522
H -1.755 -0.195 -0.707
O 2.483 2.092 0.950
H 1.580 2.622 -0.771
C 1.301 2.415 0.258
H -1.546 -2.625 -0.200
H -1.914 -0.334 1.679
O -0.116 1.618 2.488
H 0.219 0.639 -1.715
H -0.335 -1.100 1.813
H 0.822 3.289 0.698
C -0.711 -2.059 -0.628
H 0.205 -2.450 -0.180
H -0.389 -3.144 -2.336
H 1.271 -0.314 -0.663
C -0.219 0.981 1.455
N 0.342 1.341 0.266
C -0.850 -0.600 -0.247
H 2.247 2.058 1.882
C 0.338 0.257 -0.705
C -0.911 -0.353 1.261
N -0.592 -2.188 -2.078

Frequencies (harmonic, cm-1): 52, 74, 104, 125, 169, 206, 240, 300, 369, 419, 432, 484, 548, 586, 628, 712, 798, 836, 878, 936, 947, 982, 1033, 1058, 1068, 1093, 1112, 1153, 1165, 1196, 1221, 1263, 1269, 1301, 1316, 1348, 1362, 1388, 1412, 1430, 1437, 1463, 1473, 1505, 1517, 1534, 1661, 1759, 2987, 3020, 3033, 3047, 3066, 3073, 3117, 3129, 3143, 3504, 3592, 3802
Zero-point energy: 5.200 eV
Entropy at 298.15 K (vibrations below 60 cm^-1 counted as 60): 419.5 J/(mol K)
Rotational constants (GHz): 2.511, 0.810, 0.667

### NC[C@H]1CC(=O)N(O)C1, C5H10N2O2

19
NC[C@H]1CC(=O)N(O)C1 C5H10N2O2
H 0.643 -0.578 -2.276
H 1.948 0.920 0.210
H -1.467 -0.498 0.898
H -1.089 -2.112 0.303
H 1.266 -1.350 -0.110
H -0.144 3.275 -1.045
H -0.894 -1.725 2.777
H 0.737 0.814 1.509
H -1.003 -0.912 -1.750
N 0.036 1.597 -0.310
C 0.899 0.715 0.439
C -0.347 1.127 -1.516
C -0.095 -0.362 -1.504
O -0.772 1.848 -2.406
C 0.429 -0.653 -0.086
C -0.665 -1.233 0.802
O 0.202 2.968 -0.186
N -0.143 -1.514 2.135
H 0.459 -2.327 2.114

Frequencies (harmonic, cm-1): 69, 126, 144, 199, 231, 257, 307, 353, 417, 451, 525, 591, 659, 698, 811, 817, 868, 914, 948, 1011, 1056, 1080, 1103, 1114, 1156, 1203, 1229, 1256, 1274, 1305, 1322, 1352, 1375, 1428, 1435, 1476, 1515, 1537, 1560, 1662, 1752, 2992, 3034, 3063, 3068, 3084, 3117, 3129, 3511, 3596, 3599
Zero-point energy: 4.388 eV
Entropy at 298.15 K (vibrations below 60 cm^-1 counted as 60): 387.5 J/(mol K)
Rotational constants (GHz): 3.110, 1.121, 0.921

### NC[C@H]1CC(=O)N(S)C1, C5H10N2OS

19
NC[C@H]1CC(=O)N(S)C1 C5H10N2OS
C 1.952 0.507 -0.352
S 1.445 3.138 -0.351
C -0.125 -0.442 0.428
H -1.074 -2.346 0.178
H 1.074 -1.209 -1.228
C 1.210 -0.808 -0.221
H -1.397 -1.192 -1.111
C -0.308 1.044 0.086
N -2.527 -0.812 0.588
H -0.824 1.596 0.868
C -1.293 -1.292 -0.029
N 1.066 1.499 -0.054
H -3.329 -1.290 0.202
H 2.630 2.810 -0.898
H -2.522 -1.011 1.580
H -0.024 -0.528 1.513
O 3.105 0.683 -0.696
H 1.803 -1.523 0.345
H -0.861 1.177 -0.849

Frequencies (harmonic, cm-1): 70, 111, 116, 138, 190, 207, 239, 252, 370, 393, 448, 565, 598, 640, 752, 836, 875, 932, 942, 952, 999, 1034, 1066, 1110, 1144, 1162, 1199, 1225, 1265, 1273, 1300, 1316, 1360, 1384, 1425, 1435, 1476, 1517, 1532, 1662, 1748, 2640, 2989, 3022, 3037, 3049, 3067, 3118, 3130, 3507, 3593
Zero-point energy: 4.241 eV
Entropy at 298.15 K (vibrations below 60 cm^-1 counted as 60): 409.0 J/(mol K)
Rotational constants (GHz): 2.606, 0.846, 0.658

### NC[C@H]1CNC(=O)C1, C5H10N2O

18
NC[C@H]1CNC(=O)C1 C5H10N2O
H -2.081 -0.416 -0.796
H -0.360 2.843 0.792
N -0.232 -1.260 -1.365
H -0.288 -1.616 -2.303
C -0.410 0.104 0.516
H 1.232 1.158 1.398
H 1.430 0.819 -0.317
H 1.050 -1.224 1.510
C 0.397 -1.981 -0.399
C 0.137 -1.267 0.919
H -1.170 0.461 1.210
H -0.929 0.729 -1.505
H -0.593 -1.856 1.474
O 1.035 -3.000 -0.566
H 0.925 3.082 -0.168
C 0.707 1.137 0.437
N 0.175 2.436 0.036
C -1.024 -0.149 -0.871

Frequencies (harmonic, cm-1): 71, 131, 158, 238, 257, 349, 422, 486, 511, 586, 686, 737, 817, 857, 893, 913, 948, 1013, 1046, 1064, 1106, 1117, 1155, 1210, 1251, 1278, 1284, 1314, 1349, 1368, 1382, 1430, 1456, 1474, 1515, 1547, 1662, 1789, 2993, 3028, 3056, 3066, 3078, 3114, 3122, 3507, 3594, 3651
Zero-point energy: 4.282 eV
Entropy at 298.15 K (vibrations below 60 cm^-1 counted as 60): 365.6 J/(mol K)
Rotational constants (GHz): 4.488, 1.317, 1.199